Enthalpies of isomers, computed (gas phase, 298.15 K, from a machine-learned potential, ±0.4 kcal/mol)

C6H13NO2S

{"isomer": "CC(C)[C@H](N)C(=O)OCS", "enthalpy_above_the_lowest_of_these_kcal_per_mol": 0.0}
{"isomer": "CO[C@H]1CCS[C@@](N)(O)C1", "enthalpy_above_the_lowest_of_these_kcal_per_mol": 10.4}
{"isomer": "COCCN(C=O)CSC", "enthalpy_above_the_lowest_of_these_kcal_per_mol": 20.1}
{"isomer": "CC(=O)C[C@H](N)C[S@](C)=O", "enthalpy_above_the_lowest_of_these_kcal_per_mol": 21.0}
{"isomer": "COC1(OC)CCNCS1", "enthalpy_above_the_lowest_of_these_kcal_per_mol": 28.3}
{"isomer": "CC(C)[C@H]1N[C@@H]1S(C)(=O)=O", "enthalpy_above_the_lowest_of_these_kcal_per_mol": 33.0}

C10H24N4OS

{"isomer": "CN(C)[C@]1(NN)CC[C@H](CO)NC[C@H](S)C1", "enthalpy_above_the_lowest_of_these_kcal_per_mol": 0.0}
{"isomer": "CN(C)[C@]1(NN)CC[C@H](CO)NC[C@@H](S)C1", "enthalpy_above_the_lowest_of_these_kcal_per_mol": 1.5}
{"isomer": "CN(C)[C@]1(NN)CC[C@@H](CO)NC[C@@H](S)C1", "enthalpy_above_the_lowest_of_these_kcal_per_mol": 3.9}
{"isomer": "CN(C)[C@]1(NN)CC[C@@H](CO)NC[C@H](S)C1", "enthalpy_above_the_lowest_of_these_kcal_per_mol": 4.1}